## Molecules in contact, computed (isolated molecules, best geometry found, against the relaxed molecules far apart, machine-learned potential, ±0.4 kJ/mol)

| pair | binding energy (kJ/mol) | closest contact |
| --- | --- | --- |
| OB(O)[C@@H](O)Cl with fluoroform (FC(F)F) | 15.4 | O···H 2.44 Å |